**Computed tautomeric equilibria (isolated molecules, 298.15 K, from a machine-learned potential, ±0.02 eV)**

tautomer A: tautomer B, ΔH (A to B) (eV), ΔG (A to B) (eV)
O=[N+]([O-])C1CCC(c2ccc(F)cc2)C1: [O-][N+](O)=C1CCC(c2ccc(F)cc2)C1, 0.445, 0.424
CC(=O)Nc1cc(F)on1: C=C(O)Nc1cc(F)on1, 1.047, 1.077
CC(=O)Nc1cc(F)on1: C=C(O)N=c1cc(F)o[nH]1, 1.682, 1.725
CC(=O)Nc1cc(F)on1: CC(=O)N=c1cc(F)o[nH]1, 0.705, 0.729
CC(=O)Nc1cc(F)on1: CC(O)=Nc1cc(F)on1, 0.280, 0.321